Bonds broken and formed (computed, gas phase, 298.15 K, bond dissociation enthalpies in kJ/mol, machine-learned potential, ±2 kJ/mol):

CS(=O)C=CC(=O)OCCCO + [H][H] (hydrogen) → CCCO (1-propanol) + CS(=O)C=CC(=O)O
Broken: C-O in CS(=O)C=CC(=O)OCCCO 389, H-H in [H][H] (hydrogen) 435
Formed: C-H in CCCO (1-propanol) 425, O-H in CS(=O)C=CC(=O)O 461
ΔH = 824 - 886 = -62 kJ/mol

CSC=CC(=O)OCc1ccncc1 + [H][H] (hydrogen) → CSC=CC=O + OCc1ccncc1
Broken: C-O in CSC=CC(=O)OCc1ccncc1 414, H-H in [H][H] (hydrogen) 435
Formed: C-H in CSC=CC=O 376, O-H in OCc1ccncc1 440
ΔH = 849 - 816 = 33 kJ/mol